Computed bond strengths (gas phase, 298.15 K, some bonds left out, ±0.5 kcal/mol)

N#CC1CCC([SiH3])C1:

bond	radicals formed	bond dissociation enthalpy (kcal/mol)
C-Si	N#CC1C[CH]CC1 + [SiH3]	80.9
C-H	N#C[C]1CCC([SiH3])C1 + hydrogen atom ([H])	89.1
C-H	N#CC1CC[C]([SiH3])C1 + hydrogen atom ([H])	92.4
Si-H	N#CC1CCC([SiH2])C1 + hydrogen atom ([H])	92.5
C-H	N#CC1C[CH]C([SiH3])C1 + hydrogen atom ([H])	95.6
C-H	N#CC1[CH]C([SiH3])CC1 + hydrogen atom ([H])	96.3
C-H	N#CC1[CH]CC([SiH3])C1 + hydrogen atom ([H])	97.9
C-C	[C]#N + [SiH3]C1C[CH]CC1	117.6

O=C(O)c1cc(F)oc1O:

bond	radicals formed	bond dissociation enthalpy (kcal/mol)
O-H	[O]c1oc(F)cc1C(=O)O + hydrogen atom ([H])	73.5
C-O	O=[C]c1cc(F)oc1O + hydroxyl radical ([OH])	112.6
C-H	O=C(O)c1[c]c(F)oc1O + hydrogen atom ([H])	123.0
C-C	O=[C]O + Oc1[c]cc(F)o1	123.1
C-O	O=C(O)c1[c]oc(F)c1 + hydroxyl radical ([OH])	126.5
C-F	O=C(O)c1c[c]oc1O + fluorine atom ([F])	130.4

Cc1ccc(COC(=O)OC[SiH3])cc1:

bond	radicals formed	bond dissociation enthalpy (kcal/mol)
C-O	[CH2]c1ccc(C)cc1 + [O]C(=O)OC[SiH3]	76.9
C-Si	[CH2]OC(=O)OCc1ccc(C)cc1 + [SiH3]	81.7
C-O	Cc1ccc(COC([O])=O)cc1 + [CH2][SiH3]	82.3
C-H	Cc1ccc([CH]OC(=O)OC[SiH3])cc1 + hydrogen atom ([H])	86.7
C-H	[CH2]c1ccc(COC(=O)OC[SiH3])cc1 + hydrogen atom ([H])	89.5
Si-H	Cc1ccc(COC(=O)OC[SiH2])cc1 + hydrogen atom ([H])	92.6
C-H	Cc1ccc(COC(=O)O[CH][SiH3])cc1 + hydrogen atom ([H])	93.5
C-O	Cc1ccc(CO[C]=O)cc1 + [O]C[SiH3]	94.4
C-O	Cc1ccc(C[O])cc1 + O=[C]OC[SiH3]	102.4
C-C	Cc1cc[c]cc1 + [CH2]OC(=O)OC[SiH3]	102.9
C-C	methyl radical ([CH3]) + O=C(OC[SiH3])OCc1cc[c]cc1	103.4
C-H	Cc1[c]cc(COC(=O)OC[SiH3])cc1 + hydrogen atom ([H])	112.6
C-H	Cc1c[c]c(COC(=O)OC[SiH3])cc1 + hydrogen atom ([H])	113.1

CCc1cccc(C(=O)NCC=O)c1:

bond	radicals formed	bond dissociation enthalpy (kcal/mol)
C-C	[CH2]NC(=O)c1cccc(CC)c1 + formyl radical ([CH]=O)	77.6
C-C	methyl radical ([CH3]) + [CH2]c1cccc(C(=O)NCC=O)c1	77.9
C-H	CCc1cccc(C(=O)N[CH]C=O)c1 + hydrogen atom ([H])	79.4
C-H	C[CH]c1cccc(C(=O)NCC=O)c1 + hydrogen atom ([H])	87.7
C-N	CCc1cccc(C([NH])=O)c1 + [CH2]C=O	88.3
C-H	CCc1cccc(C(=O)NC[C]=O)c1 + hydrogen atom ([H])	91.8
C-N	CCc1cccc([C]=O)c1 + [NH]CC=O	97.3
C-H	[CH2]Cc1cccc(C(=O)NCC=O)c1 + hydrogen atom ([H])	101.9
C-C	CCc1c[c]ccc1 + O=[C]NCC=O	102.3
C-C	ethyl radical ([CH2]C) + O=CCNC(=O)c1c[c]ccc1	102.6
N-H	CCc1cccc(C(=O)[N]CC=O)c1 + hydrogen atom ([H])	108.6
C-H	CCc1[c]c(C(=O)NCC=O)ccc1 + hydrogen atom ([H])	110.9
C-H	CCc1cc[c]c(C(=O)NCC=O)c1 + hydrogen atom ([H])	111.4
C-H	CCc1[c]ccc(C(=O)NCC=O)c1 + hydrogen atom ([H])	112.7
C-H	CCc1c[c]cc(C(=O)NCC=O)c1 + hydrogen atom ([H])	112.8

O=NOCC(O)CF:

bond	radicals formed	bond dissociation enthalpy (kcal/mol)
N-O	[N]=O + [O]CC(O)CF	41.0
C-O	[O]N=O + [CH2]C(O)CF	59.5
C-C	[CH2]ON=O + O[CH]CF	83.9
C-C	O=NOC[CH]O + [CH2]F	88.1
C-H	O=NOC[C](O)CF + hydrogen atom ([H])	93.8
C-O	O=NOC[CH]CF + hydroxyl radical ([OH])	96.9
C-H	O=NOCC(O)[CH]F + hydrogen atom ([H])	101.4
O-H	[O]C(CF)CON=O + hydrogen atom ([H])	108.6
C-F	[CH2]C(O)CON=O + fluorine atom ([F])	112.4

O=C(CCl)Nc1ncc[nH]1:

bond	radicals formed	bond dissociation enthalpy (kcal/mol)
C-Cl	[CH2]C(=O)Nc1ncc[nH]1 + chlorine atom ([Cl])	78.3
C-N	O=[C]CCl + [NH]c1ncc[nH]1	82.6
C-C	O=[C]Nc1ncc[nH]1 + [CH2]Cl	87.5
C-H	O=C([CH]Cl)Nc1ncc[nH]1 + hydrogen atom ([H])	92.3
N-H	O=C(CCl)NC1=NC=C[N]1 + hydrogen atom ([H])	93.4
N-H	O=C(CCl)[N]c1ncc[nH]1 + hydrogen atom ([H])	95.2
C-H	O=C(CCl)Nc1n[c]c[nH]1 + hydrogen atom ([H])	118.2
C-H	O=C(CCl)Nc1nc[c][nH]1 + hydrogen atom ([H])	120.9
C-N	[NH]C(=O)CCl + [c]1ncc[nH]1	123.1

NC(=O)CC1CCC(CCO)NC1:

bond	radicals formed	bond dissociation enthalpy (kcal/mol)
C-C	NC(=O)CC1CC[CH]NC1 + [CH2]CO	84.5
C-C	N[C]=O + [CH2]C1CCC(CCO)NC1	85.8
C-C	[CH2]C(N)=O + OCCC1CC[CH]CN1	86.0
C-C	[CH2]C1CCC(CC(N)=O)CN1 + [CH2]O	87.5
C-H	NC(=O)CC1CC[C](CCO)NC1 + hydrogen atom ([H])	90.1
C-H	NC(=O)CC1CCC(C[CH]O)NC1 + hydrogen atom ([H])	92.2
C-H	NC(=O)CC1[CH]NC(CCO)CC1 + hydrogen atom ([H])	92.9
N-H	NC(=O)CC1CCC(CCO)[N]C1 + hydrogen atom ([H])	93.4
C-H	NC(=O)[CH]C1CCC(CCO)NC1 + hydrogen atom ([H])	94.2
C-O	[CH2]CC1CCC(CC(N)=O)CN1 + hydroxyl radical ([OH])	94.4
C-H	NC(=O)C[C]1CCC(CCO)NC1 + hydrogen atom ([H])	94.8
C-H	NC(=O)CC1[CH]CC(CCO)NC1 + hydrogen atom ([H])	97.7
C-H	NC(=O)CC1CCC([CH]CO)NC1 + hydrogen atom ([H])	98.7
C-H	NC(=O)CC1C[CH]C(CCO)NC1 + hydrogen atom ([H])	98.8
C-N	amino radical ([NH2]) + O=[C]CC1CCC(CCO)NC1	99.2
O-H	NC(=O)CC1CCC(CC[O])NC1 + hydrogen atom ([H])	105.3
N-H	[NH]C(=O)CC1CCC(CCO)NC1 + hydrogen atom ([H])	109.9

CC(=O)c1cc(CO)n[nH]1:

bond	radicals formed	bond dissociation enthalpy (kcal/mol)
C-H	CC(=O)c1cc([CH]O)n[nH]1 + hydrogen atom ([H])	83.2
C-O	[CH2]c1cc(C(C)=O)[nH]n1 + hydroxyl radical ([OH])	83.6
C-C	methyl radical ([CH3]) + O=[C]c1cc(CO)n[nH]1	88.3
C-H	[CH2]C(=O)c1cc(CO)n[nH]1 + hydrogen atom ([H])	96.2
O-H	CC(=O)c1cc(C[O])n[nH]1 + hydrogen atom ([H])	105.5
C-C	CC(=O)c1c[c]n[nH]1 + [CH2]O	105.5
C-C	acetyl radical (C[C]=O) + OCc1c[c][nH]n1	106.7
N-H	CC(=O)C1=CC(CO)=N[N]1 + hydrogen atom ([H])	108.7
C-H	CC(=O)c1[c]c(CO)n[nH]1 + hydrogen atom ([H])	120.7